Isomers of C5H10NO2P (computed, gas phase, 298.15 K, ±0.19 kcal/mol)

isomer: ΔH relative to the lowest isomer listed (kcal/mol)
CP(C)C/N=C/C(=O)O: 0.0
CP(C)C/N=C\C(=O)O: 4.5